**Conformers, computed (isolated molecules, atoms numbered as in the SMILES, hydrogens last, machine-learned potential, ±0.1 kcal/mol)**

**C#C[C@H]1C(=O)OC[C@H]1B(O)O**

| conformer | shape | energy above the lowest (kcal/mol) |
| --- | --- | --- |
| 1 | C7-C8-B9-O10 -82°; C8-B9-O10-H17 177°; C8-B9-O11-H18 1° | 0.00 |
| 2 | C7-C8-B9-O10 -1°; C8-B9-O10-H17 180°; C8-B9-O11-H18 -178° | 3.62 |
| 3 | C7-C8-B9-O10 -134°; C8-B9-O10-H17 -178°; C8-B9-O11-H18 177° | 5.60 |

**C#C[C@H]1C(=O)OC[C@@H]1B(O)O**

| conformer | shape | energy above the lowest (kcal/mol) |
| --- | --- | --- |
| 1 | C7-C8-B9-O10 -164°; C8-B9-O10-H17 1°; C8-B9-O11-H18 179° | 0.00 |
| 2 | C7-C8-B9-O10 -162°; C8-B9-O10-H17 0°; C8-B9-O11-H18 0° | 3.96 |
| 3 | C7-C8-B9-O10 -73°; C8-B9-O10-H17 179°; C8-B9-O11-H18 -179° | 4.20 |
| 4 | C7-C8-B9-O10 43°; C8-B9-O10-H17 178°; C8-B9-O11-H18 -179° | 4.74 |

**O=S(=O)(C1CCCSCCC1)[C@H]1CCCOCC1**

| conformer | shape | energy above the lowest (kcal/mol) |
| --- | --- | --- |
| 1 | O1-S2-C4-C5 62°; O1-S2-C12-C13 -67° | 0.00 |
| 2 | O1-S2-C4-C5 -49°; O1-S2-C12-C13 -178° | 0.61 |
| 3 | O1-S2-C4-C5 -71°; O1-S2-C12-C13 62° | 2.06 |
| 4 | O1-S2-C4-C5 31°; O1-S2-C12-C13 -180° | 2.43 |
| 5 | O1-S2-C4-C5 164°; O1-S2-C12-C13 171° | 2.55 |

**CN(C)[C@H]1C[C@H](O)c2ccncc2[C@H](Oc2cscc2Br)C1**

| conformer | shape | energy above the lowest (kcal/mol) |
| --- | --- | --- |
| 1 | C1-N2-C4-C5 -55°; C5-C6-O7-H33 -80°; C13-C14-O15-C16 156°; C14-O15-C16-C17 98° | 0.00 |
| 2 | C1-N2-C4-C5 39°; C5-C6-O7-H33 -51°; C13-C14-O15-C16 156°; C14-O15-C16-C17 -6° | 0.23 |
| 3 | C1-N2-C4-C5 35°; C5-C6-O7-H33 -79°; C13-C14-O15-C16 165°; C14-O15-C16-C17 -12° | 0.82 |
| 4 | C1-N2-C4-C5 164°; C5-C6-O7-H33 -178°; C13-C14-O15-C16 160°; C14-O15-C16-C17 -2° | 1.68 |
| 5 | C1-N2-C4-C5 165°; C5-C6-O7-H33 65°; C13-C14-O15-C16 159°; C14-O15-C16-C17 -2° | 3.18 |